Reaction enthalpies from bond strengths (computed, isolated molecules, 298.15 K, bond dissociation enthalpies in kcal/mol, machine-learned potential, ±0.6 kcal/mol):

CC(C)(C)C1CCC(S)CC1 + hydrogen peroxide, OO -> tert-butanol, CC(C)(C)O + OC1CCC(S)CC1: ΔH -58.5 kcal/mol
  broken: C-C in CC(C)(C)C1CCC(S)CC1 83.3, O-O in hydrogen peroxide, OO 50.1
  formed: C-O in tert-butanol, CC(C)(C)O 96.1, C-O in OC1CCC(S)CC1 95.8